# Enthalpies of isomers, calculated (gas phase, 298.15 K)

## C9H7F3O3 (±0.2 kcal/mol)

| isomer | relative enthalpy (kcal/mol) |
| --- | --- |
| O=C(/C=C/[C@@H](O)c1ccco1)C(F)(F)F | 0.0 |
| O=C(/C=C\[C@@H](O)c1ccco1)C(F)(F)F | 1.9 |

## C17H26F3NOS2 (±0.3 kcal/mol)

| isomer | relative enthalpy (kcal/mol) |
| --- | --- |
| CO[C@@]1(C(C)C)CC[C@@H]2S[C@@H](C(F)(F)C#N)C[C@H](SC)[C@H]2[C@H](F)C1 | 0.0 |
| CO[C@@]1(C(C)C)CC[C@@H]2S[C@@H](C(F)(F)C#N)C[C@@H](SC)[C@@H]2[C@@H](F)C1 | 0.3 |
| CO[C@@]1(C(C)C)CC[C@@H]2S[C@H](C(F)(F)C#N)C[C@@H](SC)[C@@H]2[C@H](F)C1 | 3.0 |
| CO[C@@]1(C(C)C)CC[C@@H]2S[C@H](C(F)(F)C#N)C[C@H](SC)[C@H]2[C@H](F)C1 | 3.6 |

## C14H14OS (±0.7 kcal/mol)

| isomer | relative enthalpy (kcal/mol) |
| --- | --- |
| COc1cccc(Cc2ccccc2)c1S | 0.0 |
| CSCOc1cccc(-c2ccccc2)c1 | 0.4 |
| COc1ccc(-c2cccc(SC)c2)cc1 | 0.7 |
| CSc1cccc(OCc2ccccc2)c1 | 3.1 |
| COc1ccc([C@@H](S)c2ccccc2)cc1 | 3.4 |
| OCCc1cccc(/C=C/c2cccs2)c1 | 5.7 |
| C[S@@](=O)c1cccc(Cc2ccccc2)c1 | 8.2 |
| C[S@@](=O)c1ccc(Cc2ccccc2)cc1 | 8.5 |
| C(=C/c1cccs1)/OCCc1ccccc1 | 15.6 |
| COc1ccc(C/C=C/c2cccs2)cc1 | 16.8 |
| c1ccc(O[C@@H]2CC[C@H]2c2cccs2)cc1 | 19.1 |
| COc1ccc(-c2ccc(C3CC3)s2)cc1 | 23.4 |

## C8H12O2 (±0.5 kcal/mol)

| isomer | relative enthalpy (kcal/mol) |
| --- | --- |
| C=C[C@@H](O/C=C/C)C(C)=O | 0.0 |
| C=CCO/C=C\CC(C)=O | 2.2 |
| CC(=O)/C=C/OCC1CC1 | 3.1 |
| C=CC/C=C\O[C@@H](O)C=C | 13.3 |
| C=C[C@@H](O)O/C=C\C1CC1 | 18.5 |
| C#CC/C=C/OCCCO | 30.8 |

## C6H10NO3P (±0.2 kcal/mol)

| isomer | relative enthalpy (kcal/mol) |
| --- | --- |
| CP(C)CC(=O)O/N=C/C=O | 0.0 |
| CP(C)CC(=O)O/N=C\C=O | 3.3 |

## C8H8O2S (±0.5 kcal/mol)

| isomer | relative enthalpy (kcal/mol) |
| --- | --- |
| CC(=O)CC(=O)c1cccs1 | 0.0 |
| O=C(S)COc1ccccc1 | 5.1 |
| OC(=S)COc1ccccc1 | 10.3 |
| OCC(=S)Oc1ccccc1 | 11.6 |
| COCC(=C=O)c1cccs1 | 34.6 |
| COC(=C=O)Cc1cccs1 | 44.5 |
| S=C(C[C@@H]1CO1)c1ccco1 | 49.3 |
| C[S@@](=O)CC#Cc1ccco1 | 66.8 |

## C5H7ClO3 (±0.19 kcal/mol)

| isomer | relative enthalpy (kcal/mol) |
| --- | --- |
| O=C(/C=C/C(O)O)CCl | 0.0 |
| O=C(/C=C\C(O)O)CCl | 1.0 |

## C6H9NO2 (±0.4 kcal/mol)

| isomer | relative enthalpy (kcal/mol) |
| --- | --- |
| CC(=O)/C=C\CC(N)=O | 0.0 |
| C/C=C/C=N/C(=O)OC | 18.4 |
| C/N=C/C=C/C(=O)OC | 23.5 |
| CC(=O)/C=C/C=N/CO | 29.8 |
| NC(=O)C/C=C\[C@@H]1CO1 | 31.5 |
| CO/C=C/C=N/[C@@H]1CO1 | 63.4 |
| C=CC/C=C/C[N+](=O)[O-] | 91.5 |
| O=[N+]([O-])/C=C/CC1CC1 | 97.1 |